# Calculated conformers (gas phase, atoms numbered as in the SMILES, hydrogens last, ±0.4 kJ/mol)

## COC(=O)c1ccncc1C(=O)Nc1cccc2cnncc12

conformer: shape, energy above the lowest (kJ/mol)
- 1: C1-O2-C3-O4 0°; O2-C3-C5-C6 -43°; C9-C10-C11-O12 31°; C10-C11-N13-C14 179°; C11-N13-C14-C15 7°; hydrogen bond N13-H···O4 1.83 Å, 0.00
- 2: C1-O2-C3-O4 -1°; O2-C3-C5-C6 -42°; C9-C10-C11-O12 33°; C10-C11-N13-C14 176°; C11-N13-C14-C15 2°; hydrogen bond N13-H···O4 1.84 Å, 0.10
- 3: C1-O2-C3-O4 -6°; O2-C3-C5-C6 143°; C9-C10-C11-O12 120°; C10-C11-N13-C14 180°; C11-N13-C14-C15 -11°, 7.56
- 4: C1-O2-C3-O4 -1°; O2-C3-C5-C6 30°; C9-C10-C11-O12 -111°; C10-C11-N13-C14 -178°; C11-N13-C14-C15 2°, 8.87

## COC(=O)c1ccncc1C(=O)Nc1cccc2nnsc12

- 1: C1-O2-C3-O4 0°; O2-C3-C5-C6 -42°; C9-C10-C11-O12 30°; C10-C11-N13-C14 178°; C11-N13-C14-C15 -4°; hydrogen bond N13-H···O4 1.82 Å, 0.00
- 2: C1-O2-C3-O4 0°; O2-C3-C5-C6 -40°; C9-C10-C11-O12 35°; C10-C11-N13-C14 -177°; C11-N13-C14-C15 146°; hydrogen bond N13-H···O4 1.83 Å, 3.59
- 3: C1-O2-C3-O4 6°; O2-C3-C5-C6 -140°; C9-C10-C11-O12 -123°; C10-C11-N13-C14 -180°; C11-N13-C14-C15 10°, 6.29
- 4: C1-O2-C3-O4 3°; O2-C3-C5-C6 -137°; C9-C10-C11-O12 50°; C10-C11-N13-C14 -169°; C11-N13-C14-C15 -19°, 6.71

## COC(=O)c1ccncc1C(=O)Oc1nnns1

- 1: C1-O2-C3-O4 6°; O2-C3-C5-C6 -137°; C9-C10-C11-O12 37°; C10-C11-O13-C14 -172°; C11-O13-C14-N15 170°, 0.00
- 2: C1-O2-C3-O4 -1°; O2-C3-C5-C6 32°; C9-C10-C11-O12 46°; C10-C11-O13-C14 -173°; C11-O13-C14-N15 175°, 0.28
- 3: C1-O2-C3-O4 -7°; O2-C3-C5-C6 124°; C9-C10-C11-O12 153°; C10-C11-O13-C14 178°; C11-O13-C14-N15 -179°, 3.00

## COC(=O)c1ccncc1/C=N/O

- 1: C1-O2-C3-O4 0°; O2-C3-C5-C6 -15°; C9-C10-C11-N12 -24°; C11-N12-O13-H21 178°, 0.00
- 2: C1-O2-C3-O4 0°; O2-C3-C5-C6 158°; C9-C10-C11-N12 -28°; C11-N12-O13-H21 179°, 2.88
- 3: C1-O2-C3-O4 -7°; O2-C3-C5-C6 119°; C9-C10-C11-N12 156°; C11-N12-O13-H21 177°, 8.53

## COC(=O)c1ccncc1/C=N\O

- 1: C1-O2-C3-O4 1°; O2-C3-C5-C6 1°; C9-C10-C11-N12 52°; C11-N12-O13-H21 177°, 0.00
- 2: C1-O2-C3-O4 -6°; O2-C3-C5-C6 142°; C9-C10-C11-N12 130°; C11-N12-O13-H21 -176°, 0.21

## COC(=O)c1ccncc1/N=N/c1cocc1OC(F)(F)F

- 1: C1-O2-C3-O4 -7°; O2-C3-C5-C6 116°; C9-C10-N11-N12 159°; N11-N12-C13-C14 2°; C16-C17-O18-C19 91°, 0.00
- 2: C1-O2-C3-O4 3°; O2-C3-C5-C6 -141°; C9-C10-N11-N12 35°; N11-N12-C13-C14 176°; C16-C17-O18-C19 31°, 0.13
- 3: C1-O2-C3-O4 -7°; O2-C3-C5-C6 122°; C9-C10-N11-N12 155°; N11-N12-C13-C14 1°; C16-C17-O18-C19 -15°, 2.53
- 4: C1-O2-C3-O4 1°; O2-C3-C5-C6 -146°; C9-C10-N11-N12 37°; N11-N12-C13-C14 -3°; C16-C17-O18-C19 -11°, 5.69
- 5: C1-O2-C3-O4 2°; O2-C3-C5-C6 -142°; C9-C10-N11-N12 35°; N11-N12-C13-C14 -4°; C16-C17-O18-C19 0°, 5.69